# Isomers of C10H17F3NOPS (computed, gas phase, 298.15 K, from a machine-learned potential, ±1.1 kJ/mol)

| isomer | relative enthalpy (kJ/mol) |
| --- | --- |
| CP(C)[C@@]12CCC[C@@H](OC(F)(F)F)[C@H]1NSC2 | 21.3 |
| CP(C)[C@@]12CCC[C@H](OC(F)(F)F)[C@H]1NSC2 | 11.9 |
| CP(C)[C@@]12CCC[C@H](OC(F)(F)F)[C@@H]1NSC2 | 1.0 |
| CP(C)[C@@]12CCC[C@@H](OC(F)(F)F)[C@@H]1NSC2 | 0.0 |